**Deprotonation enthalpies of COCSC[N+](=O)[O-], calculated (isolated molecules, 298.15 K, ±1.9 kJ/mol)**

| ion formed | atom | deprotonation enthalpy (kJ/mol) |
| --- | --- | --- |
| COCS[CH-][N+](=O)[O-] | C | 1442.1 |